Geometry of Cc1ccncc1C1CC1, C9H11N, computed (isolated molecules, Å, at the energy minimum)

Rotational constants (GHz): 2.315, 1.147, 0.811

21
C9H11N
C 0.1684 0.8546 -1.9768
H -2.9892 -0.0782 1.8770
H -0.1061 1.8087 -1.5262
H -2.0618 -0.3215 -0.3978
C -1.3674 0.0064 0.3661
H -1.3154 -0.0155 2.5864
C -1.6300 1.3909 0.9047
H -2.4466 1.9552 0.4809
C -1.9515 0.1817 1.7372
H -0.7428 0.4292 -2.3980
C 0.0307 -0.4616 0.1737
C 2.0635 -0.5406 -1.0754
H 0.0944 -1.6572 1.9507
H 3.5936 -1.7608 -0.1853
C 0.6453 -1.3192 1.0818
H 2.6723 -0.2579 -1.9240
C 2.5821 -1.3846 -0.1004
C 0.7653 -0.0614 -0.9517
N 1.8946 -1.7810 0.9699
H -0.7677 1.9730 1.1954
H 0.8685 1.0399 -2.7882